# Interaction energies (calculated, gas phase, molecules kept rigid in the shapes that they have in contact, zero with the same shapes far apart, ±0.4 kJ/mol)

## Oc1ccccc1 and S=C=S, C···S

distance (Å)	interaction energy (kJ/mol)
3.24	-7
3.44	-13
3.64	-15
3.84	-14
4.04	-12
4.34	-9
4.64	-7
5.14	-4
5.64	-2
6.64	-1
7.64	0
9.64	0

## O=C(O)CCBr and Cl, O···Cl

distance (Å)	interaction energy (kJ/mol)
2.73	-10
2.93	-25
3.13	-29
3.33	-27
3.53	-23
3.83	-17
4.13	-12
4.63	-7
5.13	-4
6.13	-1
7.13	0
9.13	0

## O=C[O-] and CN, O···N

distance (Å)	interaction energy (kJ/mol)
2.62	-37
2.82	-51
3.02	-54
3.22	-53
3.42	-49
3.72	-42
4.02	-35
4.52	-26
5.02	-20
6.02	-13
7.02	-9
9.02	-5

## FC(F)CBr and Cc1ccccc1, Br···C

distance (Å)	interaction energy (kJ/mol)
3.38	-11
3.58	-21
3.78	-24
3.98	-23
4.18	-20
4.48	-15
4.78	-12
5.28	-7
5.78	-4
6.78	-2
7.78	-1
9.78	0

## COC(=S)C[SiH3] and Cl, S···Cl

distance (Å)	interaction energy (kJ/mol)
3.28	-10
3.48	-18
3.68	-20
3.88	-19
4.08	-17
4.38	-13
4.68	-9
5.18	-6
5.68	-3
6.68	-1
7.68	-1
9.68	0

## [NH4+] and CBr, H···Br

distance (Å)	interaction energy (kJ/mol)
1.87	-32
2.07	-52
2.27	-56
2.47	-54
2.67	-49
2.97	-40
3.27	-32
3.77	-22
4.27	-16
5.27	-9
6.27	-6
8.27	-3